Isomers (computed, isolated molecules, 298.15 K):

C12H14N2OS (±0.7 kcal/mol):

isomer                               enthalpy above the lowest of these (kcal/mol)
CC(C)(CC(N)=O)c1cc2cnccc2s1          0.0
O=C(N[C@@H]1CNc2ccccc2C1)[C@@H]1CS1  17.4

C6H7N3O4 (±0.2 kcal/mol):

isomer                                     enthalpy above the lowest of these (kcal/mol)
[N-]=[N+]=NC(=O)[C@@H]1C[C@@H](C(=O)O)CO1  0.6
[N-]=[N+]=NC(=O)[C@@H]1C[C@H](C(=O)O)CO1   0.0

C11H10ClNO2 (±0.7 kcal/mol):

isomer                                 enthalpy above the lowest of these (kcal/mol)
COC(=O)[C@@H](Cl)Cc1ccc(C#N)cc1        14.1
CC#C[C@@H](Cl)Cc1ccc([N+](=O)[O-])cc1  109.8
N#Cc1ccc([C@@H](CCCl)C(=O)O)cc1        1.8
CC(=O)OC[C@@H](C#N)c1ccc(Cl)cc1        11.7
C#CC[C@@H](Cl)Cc1ccc([N+](=O)[O-])cc1  110.1
C#CC[C@@H](Nc1ccc(Cl)cc1)C(=O)O        43.7
N#Cc1ccc(C[C@@H](Cl)CC(=O)O)cc1        0.0
N#Cc1ccc(C[C@@H](CCl)C(=O)O)cc1        1.9